## Interaction energies, calculated (isolated molecules, molecules kept rigid in the shapes that they have in contact, zero with the same shapes far apart, machine-learned potential, ±0.1 kcal/mol)

### formate, O=C[O-] and carbon disulfide, S=C=S, O···S

distance (Å)  energy (kcal/mol)
2.50          -8.3
2.70          -11.1
2.90          -11.7
3.10          -11.4
3.30          -10.5
3.60          -8.9
3.90          -7.3
4.40          -5.1
4.90          -3.6
5.90          -1.8
6.90          -0.9
8.90          -0.3

### O=C(Cl)C[SiH3] and bromomethane, CBr, Si···Br

distance (Å)  energy (kcal/mol)
3.49          -2.9
3.69          -4.3
3.89          -4.6
4.09          -4.4
4.29          -3.9
4.59          -3.2
4.89          -2.5
5.39          -1.6
5.89          -1.0
6.89          -0.5
7.89          -0.3
9.89          -0.1

### OB(O)CO[SiH3] and acetonitrile, CC#N, H···N

distance (Å)  energy (kcal/mol)
1.59          -3.4
1.79          -6.8
1.99          -7.5
2.19          -7.1
2.39          -6.4
2.69          -5.1
2.99          -4.0
3.49          -2.8
3.99          -2.0
4.99          -1.1
5.99          -0.7
7.99          -0.3

### ethylene, C=C and nitromethane, C[N+](=O)[O-], C···N

distance (Å)  energy (kcal/mol)
2.91          -1.3
3.11          -2.8
3.31          -3.2
3.51          -3.0
3.71          -2.6
4.01          -2.0
4.31          -1.5
4.81          -0.9
5.31          -0.5
6.31          -0.2
7.31          -0.1
9.31          0.0

### NC/C=C/CO and ethylene oxide, C1CO1, H···O

distance (Å)  energy (kcal/mol)
1.50          -1.3
1.70          -5.7
1.90          -6.6
2.10          -6.1
2.30          -5.2
2.60          -3.9
2.90          -2.8
3.40          -1.6
3.90          -1.0
4.90          -0.4
5.90          -0.2
7.90          -0.1

### CSCC=O and dimethylamine, CNC, O···H

distance (Å)  energy (kcal/mol)
1.82          -3.1
2.02          -5.2
2.22          -5.7
2.42          -5.4
2.62          -4.9
2.92          -3.9
3.22          -2.9
3.72          -1.8
4.22          -1.1
5.22          -0.5
6.22          -0.2
8.22          -0.1